Relaxed molecules, calculated positions (Å). Atoms in the order of the SMILES, hydrogens last

CC(=O)O[C@H](CCF)C(C)=O

atom x y z
C1 -0.393 -1.842 -2.655
C2 0.326 -1.019 -1.634
O3 1.480 -0.682 -1.680
O4 -0.495 -0.672 -0.620
C5 0.113 0.174 0.355
C6 -0.929 0.414 1.434
C7 -1.315 -0.853 2.155
F8 -0.204 -1.364 2.817
C9 0.522 1.507 -0.269
C10 1.736 2.160 0.321
O11 -0.128 1.991 -1.165
H12 0.310 -2.183 -3.405
H13 -1.164 -1.229 -3.119
H14 -0.882 -2.688 -2.178
H15 0.991 -0.323 0.766
H16 -0.540 1.132 2.157
H17 -1.815 0.850 0.969
H18 -1.662 -1.616 1.460
H19 -2.084 -0.661 2.903
H20 1.811 3.188 -0.018
H21 2.610 1.596 -0.008
H22 1.714 2.119 1.411

Angles: C1–C2–O3 126°, C1–C2–O4 111°, O3–C2–O4 123°, C2–O4–C5 114°, O4–C5–C6 107°, O4–C5–C9 111°, C6–C5–C9 110°, C5–C6–C7 112°, C6–C7–F8 109°, C5–C9–C10 116°, C5–C9–O11 121°, C10–C9–O11 124°

C#Cc1cccc(-c2ccc(C#N)cc2)c1

atom x y z
C1 -3.889 -2.722 1.974
C2 -3.101 -2.342 1.142
C3 -2.167 -1.888 0.158
C4 -2.184 -2.427 -1.133
C5 -1.268 -1.983 -2.076
C6 -0.333 -1.010 -1.745
C7 -0.305 -0.461 -0.461
C8 0.686 0.577 -0.106
C9 1.997 0.502 -0.582
C10 2.931 1.471 -0.252
C11 2.560 2.540 0.566
C12 3.522 3.546 0.911
N13 4.300 4.357 1.190
C14 1.253 2.629 1.048
C15 0.329 1.654 0.712
C16 -1.228 -0.908 0.483
H17 -4.583 -3.057 2.703
H18 -2.912 -3.184 -1.383
H19 -1.285 -2.393 -3.076
H20 0.362 -0.655 -2.494
H21 2.295 -0.336 -1.195
H22 3.947 1.402 -0.614
H23 0.969 3.463 1.672
H24 -0.688 1.737 1.069
H25 -1.210 -0.514 1.490

Angles: C1–C2–C3 180°, C2–C3–C4 120°, C2–C3–C16 120°, C4–C3–C16 120°, C3–C4–C5 120°, C4–C5–C6 120°, C5–C6–C7 121°, C6–C7–C8 121°, C6–C7–C16 119°, C8–C7–C16 120°, C7–C8–C9 121°, C7–C8–C15 121°, C9–C8–C15 119°, C8–C9–C10 121°, C9–C10–C11 120°, C10–C11–C12 120°, C10–C11–C14 120°, C12–C11–C14 120°, C11–C12–N13 180°, C11–C14–C15 120°, C8–C15–C14 121°, C3–C16–C7 121°